Conformers (calculated, isolated molecules, atoms numbered as in the SMILES, hydrogens last, ±0.4 kJ/mol)

N#Cc1ccc(C(=O)C(=O)[SiH3])cc1

| conformer | shape | energy above the lowest (kJ/mol) |
| --- | --- | --- |
| 1 | C5-C6-C7-O8 10°; C6-C7-C9-O10 15° | 0.0 |
| 2 | C5-C6-C7-O8 -175°; C6-C7-C9-O10 11° | 0.1 |

NC(=O)C(=O)B(O)O

| conformer | shape | energy above the lowest (kJ/mol) |
| --- | --- | --- |
| 1 | H9-N1-C2-O3 -180°; N1-C2-C4-O5 -1°; C2-C4-B6-O7 0°; C4-B6-O7-H11 0°; C4-B6-O8-H12 0°; hydrogen bond O7-H···O3 1.93 Å | 0.0 |
| 2 | H9-N1-C2-O3 -180°; N1-C2-C4-O5 -1°; C2-C4-B6-O7 0°; C4-B6-O7-H11 0°; C4-B6-O8-H12 180°; hydrogen bond O7-H···O3 1.85 Å | 3.5 |
| 3 | H9-N1-C2-O3 -179°; N1-C2-C4-O5 0°; C2-C4-B6-O7 0°; C4-B6-O7-H11 -180°; C4-B6-O8-H12 0°; hydrogen bond O8-H···O5 2.23 Å | 24.5 |

NC(=O)C(=O)C(=O)Br

| conformer | shape | energy above the lowest (kJ/mol) |
| --- | --- | --- |
| 1 | H9-N1-C2-O3 179°; N1-C2-C4-O5 2°; C2-C4-C6-O7 -95° | 0.0 |
| 2 | H9-N1-C2-O3 -1°; N1-C2-C4-O5 -167°; C2-C4-C6-O7 -23°; hydrogen bond N1-H···O7 2.01 Å | 16.6 |

NC(=O)C(=O)C(=O)C(=O)O

| conformer | shape | energy above the lowest (kJ/mol) |
| --- | --- | --- |
| 1 | H11-N1-C2-O3 -1°; N1-C2-C4-O5 8°; C2-C4-C6-O7 -109°; C4-C6-C8-O9 5°; C6-C8-O10-H13 0°; hydrogen bond O10-H···O7 2.14 Å | 0.0 |
| 2 | H11-N1-C2-O3 176°; N1-C2-C4-O5 10°; C2-C4-C6-O7 -123°; C4-C6-C8-O9 22°; C6-C8-O10-H13 -180° | 4.4 |
| 3 | H11-N1-C2-O3 -1°; N1-C2-C4-O5 -3°; C2-C4-C6-O7 115°; C4-C6-C8-O9 165°; C6-C8-O10-H13 179° | 10.5 |
| 4 | H11-N1-C2-O3 179°; N1-C2-C4-O5 9°; C2-C4-C6-O7 111°; C4-C6-C8-O9 -124°; C6-C8-O10-H13 2°; hydrogen bond O10-H···O3 1.74 Å | 15.0 |

NC(=O)C(=O)C(=O)[C@H]1CO1

| conformer | shape | energy above the lowest (kJ/mol) |
| --- | --- | --- |
| 1 | H11-N1-C2-O3 -1°; N1-C2-C4-O5 -1°; C2-C4-C6-O7 -100°; C4-C6-C8-C9 -68° | 0.0 |
| 2 | H11-N1-C2-O3 2°; N1-C2-C4-O5 3°; C2-C4-C6-O7 88°; C4-C6-C8-C9 -49° | 0.5 |
| 3 | H11-N1-C2-O3 4°; N1-C2-C4-O5 20°; C2-C4-C6-O7 60°; C4-C6-C8-C9 132° | 11.6 |

NC(=O)C(=O)C(=O)CCO

| conformer | shape | energy above the lowest (kJ/mol) |
| --- | --- | --- |
| 1 | H11-N1-C2-O3 -174°; N1-C2-C4-O5 -17°; C2-C4-C6-O7 -74°; C4-C6-C8-C9 -59°; C6-C8-C9-O10 -63°; hydrogen bond O10-H···O3 2.00 Å | 0.0 |
| 2 | H11-N1-C2-O3 -177°; N1-C2-C4-O5 -9°; C2-C4-C6-O7 -92°; C4-C6-C8-C9 -179°; C6-C8-C9-O10 -64°; hydrogen bond O10-H···O7 2.24 Å | 4.2 |
| 3 | H11-N1-C2-O3 -177°; N1-C2-C4-O5 -6°; C2-C4-C6-O7 -79°; C4-C6-C8-C9 -60°; C6-C8-C9-O10 66° | 5.0 |
| 4 | H11-N1-C2-O3 -3°; N1-C2-C4-O5 -5°; C2-C4-C6-O7 -83°; C4-C6-C8-C9 -50°; C6-C8-C9-O10 61° | 8.7 |
| 5 | H11-N1-C2-O3 -175°; N1-C2-C4-O5 -13°; C2-C4-C6-O7 -80°; C4-C6-C8-C9 177°; C6-C8-C9-O10 180° | 13.4 |